# Computed electron affinities of radicals (gas phase, 298.15 K, ±0.4 kcal/mol)

| radical | anion | electron affinity (kcal/mol) |
| --- | --- | --- |
| N#C[CH][SiH2]C1CO1 | N#C[CH-][SiH2]C1CO1 | 56.8 |
| [NH]Cc1nc(Cl)co1 | [NH-]Cc1nc(Cl)co1 | 30.6 |
| C=CC(=O)[CH]B(O)O | C=CC(=O)[CH-]B(O)O | 64.0 |
| C=CC(=O)CB([O])O | C=CC(=O)CB([O-])O | 82.4 |
| [CH2]S(=O)C(F)Cl | [CH2-]S(=O)C(F)Cl | 52.7 |
| CS(=O)[C](F)Cl | CS(=O)[C-](F)Cl | 51.2 |
| [CH2]S(=O)(=O)OCCSC | [CH2-]S(=O)(=O)OCCSC | 58.6 |
| [O-][N+]#C[C]1CC1 | [O-][N+]#C[C-]1CC1 | 36.6 |